Computed positions (nm), a relaxed molecule. Atoms in no particular order

Positions:
H1 -0.2203 -0.1260 0.0819
C2 -0.0457 -0.2346 0.0218
Si3 0.1244 0.1248 0.1067
C4 0.0096 0.1962 -0.1456
H5 -0.0055 0.2988 -0.1118
O6 0.0946 -0.2189 0.0107
H7 0.1103 -0.1461 -0.0501
C8 -0.1138 -0.1061 0.0686
H9 -0.0614 -0.3140 0.0946
H10 0.0838 0.0643 0.2347
H11 -0.0723 -0.0786 0.1655
H12 -0.1603 -0.0016 -0.1186
C13 -0.0944 0.0031 -0.0319
H14 0.2552 0.0695 0.0661
H15 0.1407 0.2706 0.1254
H16 -0.0887 -0.2670 -0.0735
H17 -0.0644 0.1738 -0.2223
C18 -0.0005 0.0991 -0.0303
H19 0.1086 0.1926 -0.1916

SMILES: C/C([SiH3])=C/CCO